## Calculated bond lengths and angles (isolated molecules, atoms numbered as in the SMILES, hydrogens last)

### CC[C@]12C[C@@H](C(F)F)CCC[C@]1(C(C)=O)N[C@H]2C#N

| bond | length (Å) |
| --- | --- |
| C1-C2 | 1.525 |
| C2-C3 | 1.541 |
| C3-C4 | 1.511 |
| C4-C5 | 1.539 |
| C5-C6 | 1.513 |
| C6-F7 | 1.362 |
| C6-F8 | 1.362 |
| C5-C9 | 1.541 |
| C9-C10 | 1.539 |
| C10-C11 | 1.551 |
| C11-C12 | 1.524 |
| C12-C13 | 1.544 |
| C13-C14 | 1.516 |
| C13=O15 | 1.209 |
| C12-N16 | 1.496 |
| N16-C17 | 1.484 |
| C17-C18 | 1.466 |
| C18#N19 | 1.157 |
| C12-C3 | 1.557 |
| C17-C3 | 1.560 |
| C1-H20 | 1.089 |
| C1-H21 | 1.091 |
| C1-H22 | 1.089 |
| C2-H23 | 1.090 |
| C2-H24 | 1.087 |
| C4-H25 | 1.088 |
| C4-H26 | 1.090 |
| C5-H27 | 1.095 |
| C6-H28 | 1.091 |
| C9-H29 | 1.088 |
| C9-H30 | 1.090 |
| C10-H31 | 1.090 |
| C10-H32 | 1.091 |
| C11-H33 | 1.093 |
| C11-H34 | 1.090 |
| C14-H35 | 1.089 |
| C14-H36 | 1.086 |
| C14-H37 | 1.091 |
| N16-H38 | 1.012 |
| C17-H39 | 1.089 |

| angle | value (degrees) |
| --- | --- |
| C1-C2-C3 | 113.0 |
| C2-C3-C4 | 112.0 |
| C2-C3-C12 | 111.7 |
| C2-C3-C17 | 105.1 |
| C4-C3-C12 | 117.4 |
| C4-C3-C17 | 122.7 |
| C12-C3-C17 | 84.9 |
| C3-C4-C5 | 110.8 |
| C4-C5-C6 | 107.7 |
| C4-C5-C9 | 116.9 |
| C6-C5-C9 | 108.3 |
| C5-C6-F7 | 110.4 |
| C5-C6-F8 | 110.8 |
| F7-C6-F8 | 106.2 |

### CC[C@]12C[C@@H](C(F)F)CCC[C@]1(C(C)=O)N[C@@H]2C#N

| bond | length (Å) |
| --- | --- |
| C1-C2 | 1.527 |
| C2-C3 | 1.540 |
| C3-C4 | 1.514 |
| C4-C5 | 1.536 |
| C5-C6 | 1.512 |
| C6-F7 | 1.360 |
| C6-F8 | 1.362 |
| C5-C9 | 1.540 |
| C9-C10 | 1.541 |
| C10-C11 | 1.552 |
| C11-C12 | 1.511 |
| C12-C13 | 1.540 |
| C13-C14 | 1.511 |
| C13=O15 | 1.214 |
| C12-N16 | 1.499 |
| N16-C17 | 1.486 |
| C17-C18 | 1.462 |
| C18#N19 | 1.156 |
| C12-C3 | 1.564 |
| C17-C3 | 1.561 |
| C1-H20 | 1.088 |
| C1-H21 | 1.089 |
| C1-H22 | 1.089 |
| C2-H23 | 1.091 |
| C2-H24 | 1.090 |
| C4-H25 | 1.088 |
| C4-H26 | 1.089 |
| C5-H27 | 1.094 |
| C6-H28 | 1.091 |
| C9-H29 | 1.090 |
| C9-H30 | 1.093 |
| C10-H31 | 1.091 |
| C10-H32 | 1.091 |
| C11-H33 | 1.089 |
| C11-H34 | 1.087 |
| C14-H35 | 1.085 |
| C14-H36 | 1.090 |
| C14-H37 | 1.090 |
| N16-H38 | 1.015 |
| C17-H39 | 1.090 |

| angle | value (degrees) |
| --- | --- |
| C1-C2-C3 | 114.0 |
| C2-C3-C4 | 111.5 |
| C2-C3-C12 | 111.4 |
| C2-C3-C17 | 109.5 |
| C4-C3-C12 | 116.2 |
| C4-C3-C17 | 121.1 |
| C12-C3-C17 | 84.4 |
| C3-C4-C5 | 110.7 |
| C4-C5-C6 | 108.3 |
| C4-C5-C9 | 115.1 |
| C6-C5-C9 | 108.8 |
| C5-C6-F7 | 110.4 |
| C5-C6-F8 | 110.7 |
| F7-C6-F8 | 106.3 |

### [N-]=[N+]=Nc1ccc(C(F)(F)F)o1

| bond | length (Å) |
| --- | --- |
| N1=N2 | 1.129 |
| N2=N3 | 1.243 |
| N3-C4 | 1.388 |
| C4:C5 | 1.357 |
| C5:C6 | 1.431 |
| C6:C7 | 1.352 |
| C7-C8 | 1.483 |
| C8-F9 | 1.333 |
| C8-F10 | 1.336 |
| C8-F11 | 1.337 |
| C7:O12 | 1.366 |
| O12:C4 | 1.355 |
| C5-H13 | 1.074 |
| C6-H14 | 1.075 |

| angle | value (degrees) |
| --- | --- |
| N1-N2-N3 | 172.7 |
| N2-N3-C4 | 115.2 |
| N3-C4-C5 | 129.6 |
| N3-C4-O12 | 118.7 |
| C5-C4-O12 | 111.7 |
| C4-C5-C6 | 105.4 |
| C5-C6-C7 | 106.2 |
| C6-C7-C8 | 132.7 |
| C6-C7-O12 | 111.0 |
| C8-C7-O12 | 116.2 |
| C7-C8-F9 | 109.7 |
| C7-C8-F10 | 112.2 |
| C7-C8-F11 | 112.0 |
| F9-C8-F10 | 108.0 |

### C=CN1CC[C@H](Cc2ccccc2)C1

| bond | length (Å) |
| --- | --- |
| C1=C2 | 1.343 |
| C2-N3 | 1.370 |
| N3-C4 | 1.453 |
| C4-C5 | 1.537 |
| C5-C6 | 1.535 |
| C6-C7 | 1.534 |
| C7-C8 | 1.503 |
| C8:C9 | 1.395 |
| C9:C10 | 1.392 |
| C10:C11 | 1.390 |
| C11:C12 | 1.392 |
| C12:C13 | 1.390 |
| C6-C14 | 1.524 |
| C14-N3 | 1.452 |
| C13:C8 | 1.396 |
| C1-H15 | 1.080 |
| C1-H16 | 1.078 |
| C2-H17 | 1.084 |
| C4-H18 | 1.096 |
| C4-H19 | 1.093 |
| C5-H20 | 1.089 |
| C5-H21 | 1.090 |
| C6-H22 | 1.091 |
| C7-H23 | 1.092 |
| C7-H24 | 1.092 |
| C9-H25 | 1.083 |
| C10-H26 | 1.081 |
| C11-H27 | 1.081 |
| C12-H28 | 1.081 |
| C13-H29 | 1.083 |
| C14-H30 | 1.098 |
| C14-H31 | 1.090 |

| angle | value (degrees) |
| --- | --- |
| C1-C2-N3 | 126.3 |
| C2-N3-C4 | 120.8 |
| C2-N3-C14 | 121.5 |
| C4-N3-C14 | 110.8 |
| N3-C4-C5 | 104.2 |
| C4-C5-C6 | 104.5 |
| C5-C6-C7 | 110.9 |
| C5-C6-C14 | 101.2 |
| C7-C6-C14 | 112.3 |
| C6-C7-C8 | 113.2 |
| C7-C8-C9 | 120.9 |
| C7-C8-C13 | 120.6 |
| C9-C8-C13 | 118.5 |
| C8-C9-C10 | 120.9 |

### O=S(=O)(Nc1ccc(Br)nn1)c1nccc2ccccc12

| bond | length (Å) |
| --- | --- |
| O1=S2 | 1.423 |
| S2=O3 | 1.427 |
| S2-N4 | 1.633 |
| N4-C5 | 1.403 |
| C5:C6 | 1.402 |
| C6:C7 | 1.371 |
| C7:C8 | 1.399 |
| C8-Br9 | 1.884 |
| C8:N10 | 1.314 |
| N10:N11 | 1.335 |
| S2-C12 | 1.791 |
| C12:N13 | 1.304 |
| N13:C14 | 1.360 |
| C14:C15 | 1.367 |
| C15:C16 | 1.415 |
| C16:C17 | 1.415 |
| C17:C18 | 1.370 |
| C18:C19 | 1.413 |
| C19:C20 | 1.371 |
| C20:C21 | 1.417 |
| N11:C5 | 1.325 |
| C21:C12 | 1.423 |
| C21:C16 | 1.417 |
| N4-H22 | 1.013 |
| C6-H23 | 1.078 |
| C7-H24 | 1.079 |
| C14-H25 | 1.080 |
| C15-H26 | 1.081 |
| C17-H27 | 1.081 |
| C18-H28 | 1.081 |
| C19-H29 | 1.080 |
| C20-H30 | 1.080 |

| angle | value (degrees) |
| --- | --- |
| O1-S2-O3 | 121.0 |
| O1-S2-N4 | 105.8 |
| O1-S2-C12 | 108.1 |
| O3-S2-N4 | 108.3 |
| O3-S2-C12 | 107.1 |
| N4-S2-C12 | 105.4 |
| S2-N4-C5 | 125.2 |
| N4-C5-C6 | 123.4 |
| N4-C5-N11 | 112.8 |
| C6-C5-N11 | 123.7 |
| C5-C6-C7 | 116.2 |
| C6-C7-C8 | 117.0 |
| C7-C8-Br9 | 119.4 |
| C7-C8-N10 | 124.4 |

### C[Si](C)(C)C(=O)/C=C/CO

| bond | length (Å) |
| --- | --- |
| C1-Si2 | 1.857 |
| Si2-C3 | 1.869 |
| Si2-C4 | 1.869 |
| Si2-C5 | 1.932 |
| C5=O6 | 1.228 |
| C5-C7 | 1.481 |
| C7=C8 | 1.338 |
| C8-C9 | 1.494 |
| C9-O10 | 1.421 |
| C1-H11 | 1.090 |
| C1-H12 | 1.091 |
| C1-H13 | 1.089 |
| C3-H14 | 1.091 |
| C3-H15 | 1.091 |
| C3-H16 | 1.090 |
| C4-H17 | 1.091 |
| C4-H18 | 1.090 |
| C4-H19 | 1.092 |
| C7-H20 | 1.086 |
| C8-H21 | 1.084 |
| C9-H22 | 1.093 |
| C9-H23 | 1.089 |
| O10-H24 | 0.960 |

| angle | value (degrees) |
| --- | --- |
| C1-Si2-C3 | 110.5 |
| C1-Si2-C4 | 110.4 |
| C1-Si2-C5 | 105.0 |
| C3-Si2-C4 | 110.6 |
| C3-Si2-C5 | 109.9 |
| C4-Si2-C5 | 110.1 |
| Si2-C5-O6 | 117.2 |
| Si2-C5-C7 | 124.5 |
| O6-C5-C7 | 118.3 |
| C5-C7-C8 | 123.8 |
| C7-C8-C9 | 124.0 |
| C8-C9-O10 | 111.4 |